## Computed conformers of O=C/C=[O+]\[O-] (isolated molecules, atoms numbered as in the SMILES, hydrogens last, machine-learned potential, ±0.4 kJ/mol)

conformer: shape, energy above the lowest (kJ/mol)
- 1: O1-C2-C3-O4 180°, 0.0
- 2: O1-C2-C3-O4 0°, 19.7